Conformers, computed (gas phase, atoms numbered as in the SMILES, hydrogens last, ±0.1 kcal/mol):

CCO[C@@H]1C[C@H](CCO)CCCCO1

{"conformer": "1", "shape": "C1-C2-O3-C4 -180°; C2-O3-C4-C5 -169°; C5-C6-C7-C8 71°; C6-C7-C8-O9 176°; C7-C8-O9-H28 62°", "energy_above_the_lowest_kcal_per_mol": 0.00}
{"conformer": "2", "shape": "C1-C2-O3-C4 180°; C2-O3-C4-C5 -168°; C5-C6-C7-C8 76°; C6-C7-C8-O9 -73°; C7-C8-O9-H28 -177°", "energy_above_the_lowest_kcal_per_mol": 0.68}
{"conformer": "3", "shape": "C1-C2-O3-C4 179°; C2-O3-C4-C5 -171°; C5-C6-C7-C8 173°; C6-C7-C8-O9 89°; C7-C8-O9-H28 177°", "energy_above_the_lowest_kcal_per_mol": 0.85}
{"conformer": "4", "shape": "C1-C2-O3-C4 87°; C2-O3-C4-C5 -166°; C5-C6-C7-C8 56°; C6-C7-C8-O9 57°; C7-C8-O9-H28 178°", "energy_above_the_lowest_kcal_per_mol": 1.59}
{"conformer": "5", "shape": "C1-C2-O3-C4 85°; C2-O3-C4-C5 -166°; C5-C6-C7-C8 -61°; C6-C7-C8-O9 -72°; C7-C8-O9-H28 -60°", "energy_above_the_lowest_kcal_per_mol": 1.66}

CCO[C@@H]1C[C@@H](CCO)NC[C@@H]1Cl

{"conformer": "1", "shape": "C1-C2-O3-C4 180°; C2-O3-C4-C5 -92°; C5-C6-C7-C8 169°; C6-C7-C8-O9 45°; C7-C8-O9-H27 -70°; O3 on C4 axial; C7 on C6 equatorial; Cl13 on C12 equatorial", "energy_above_the_lowest_kcal_per_mol": 0.00}
{"conformer": "2", "shape": "C1-C2-O3-C4 -83°; C2-O3-C4-C5 -85°; C5-C6-C7-C8 -174°; C6-C7-C8-O9 -69°; C7-C8-O9-H27 50°; O3 on C4 equatorial; C7 on C6 axial; Cl13 on C12 axial; hydrogen bond O9-H···N10 1.98 Å", "energy_above_the_lowest_kcal_per_mol": 0.22}
{"conformer": "3", "shape": "C1-C2-O3-C4 -178°; C2-O3-C4-C5 -82°; C5-C6-C7-C8 -57°; C6-C7-C8-O9 -55°; C7-C8-O9-H27 -175°; O3 on C4 axial; C7 on C6 equatorial; Cl13 on C12 equatorial", "energy_above_the_lowest_kcal_per_mol": 1.33}
{"conformer": "4", "shape": "C1-C2-O3-C4 -82°; C2-O3-C4-C5 -94°; C5-C6-C7-C8 47°; C6-C7-C8-O9 57°; C7-C8-O9-H27 175°; O3 on C4 axial; C7 on C6 equatorial; Cl13 on C12 equatorial; hydrogen bond N10-H···O9 2.19 Å", "energy_above_the_lowest_kcal_per_mol": 2.27}
{"conformer": "5", "shape": "C1-C2-O3-C4 178°; C2-O3-C4-C5 -95°; C5-C6-C7-C8 -62°; C6-C7-C8-O9 -176°; C7-C8-O9-H27 -180°; O3 on C4 axial; C7 on C6 equatorial; Cl13 on C12 equatorial", "energy_above_the_lowest_kcal_per_mol": 2.51}

CCO[C@@H]1C[C@@H](CCO)NC[C@H]1Cl

{"conformer": "1", "shape": "C1-C2-O3-C4 -179°; C2-O3-C4-C5 -153°; C5-C6-C7-C8 -173°; C6-C7-C8-O9 -66°; C7-C8-O9-H27 -59°; O3 on C4 axial; C7 on C6 equatorial; Cl13 on C12 axial; hydrogen bond N10-H···O9 2.16 Å", "energy_above_the_lowest_kcal_per_mol": 0.00}
{"conformer": "2", "shape": "C1-C2-O3-C4 -83°; C2-O3-C4-C5 -93°; C5-C6-C7-C8 167°; C6-C7-C8-O9 45°; C7-C8-O9-H27 -72°; O3 on C4 equatorial; C7 on C6 axial; Cl13 on C12 equatorial", "energy_above_the_lowest_kcal_per_mol": 1.30}
{"conformer": "3", "shape": "C1-C2-O3-C4 -179°; C2-O3-C4-C5 -152°; C5-C6-C7-C8 -66°; C6-C7-C8-O9 -177°; C7-C8-O9-H27 58°; O3 on C4 axial; C7 on C6 equatorial; Cl13 on C12 axial", "energy_above_the_lowest_kcal_per_mol": 2.16}
{"conformer": "4", "shape": "C1-C2-O3-C4 178°; C2-O3-C4-C5 -87°; C5-C6-C7-C8 -59°; C6-C7-C8-O9 79°; C7-C8-O9-H27 173°; O3 on C4 equatorial; C7 on C6 axial; Cl13 on C12 equatorial", "energy_above_the_lowest_kcal_per_mol": 2.48}
{"conformer": "5", "shape": "C1-C2-O3-C4 179°; C2-O3-C4-C5 -82°; C5-C6-C7-C8 59°; C6-C7-C8-O9 179°; C7-C8-O9-H27 -65°; O3 on C4 axial; C7 on C6 equatorial; Cl13 on C12 axial", "energy_above_the_lowest_kcal_per_mol": 2.56}

CCO[C@@H]1C[C@@H](CN)[C@@H](N(N)C(F)(F)F)OCN1

{"conformer": "1", "shape": "C1-C2-O3-C4 -177°; C2-O3-C4-C5 -169°; C5-C6-C7-N8 -69°; C6-C7-N8-H30 172°; C6-C9-N10-N11 -73°", "energy_above_the_lowest_kcal_per_mol": 0.00}
{"conformer": "2", "shape": "C1-C2-O3-C4 74°; C2-O3-C4-C5 -174°; C5-C6-C7-N8 63°; C6-C7-N8-H30 -77°; C6-C9-N10-N11 95°; hydrogen bond N8-H···O16 2.27 Å; hydrogen bond N11-H···O16 2.10 Å", "energy_above_the_lowest_kcal_per_mol": 0.07}
{"conformer": "3", "shape": "C1-C2-O3-C4 82°; C2-O3-C4-C5 -165°; C5-C6-C7-N8 55°; C6-C7-N8-H30 70°; C6-C9-N10-N11 -72°; hydrogen bond N8-H···O16 2.26 Å", "energy_above_the_lowest_kcal_per_mol": 0.44}
{"conformer": "4", "shape": "C1-C2-O3-C4 82°; C2-O3-C4-C5 -165°; C5-C6-C7-N8 -60°; C6-C7-N8-H30 -172°; C6-C9-N10-N11 -13°", "energy_above_the_lowest_kcal_per_mol": 2.32}
{"conformer": "5", "shape": "C1-C2-O3-C4 83°; C2-O3-C4-C5 -169°; C5-C6-C7-N8 -53°; C6-C7-N8-H30 -56°; C6-C9-N10-N11 83°", "energy_above_the_lowest_kcal_per_mol": 2.65}

CCO[C@@H]1C[C@@H](CN)[C@H](N(N)C(F)(F)F)OCN1

{"conformer": "1", "shape": "C1-C2-O3-C4 85°; C2-O3-C4-C5 -160°; C5-C6-C7-N8 -62°; C6-C7-N8-H30 60°; C6-C9-N10-N11 -67°", "energy_above_the_lowest_kcal_per_mol": 0.00}
{"conformer": "2", "shape": "C1-C2-O3-C4 85°; C2-O3-C4-C5 -159°; C5-C6-C7-N8 -62°; C6-C7-N8-H30 -169°; C6-C9-N10-N11 -75°", "energy_above_the_lowest_kcal_per_mol": 0.54}
{"conformer": "3", "shape": "C1-C2-O3-C4 78°; C2-O3-C4-C5 -172°; C5-C6-C7-N8 -67°; C6-C7-N8-H30 -57°; C6-C9-N10-N11 -74°", "energy_above_the_lowest_kcal_per_mol": 2.73}
{"conformer": "4", "shape": "C1-C2-O3-C4 -178°; C2-O3-C4-C5 -162°; C5-C6-C7-N8 -60°; C6-C7-N8-H30 176°; C6-C9-N10-N11 163°", "energy_above_the_lowest_kcal_per_mol": 2.97}
{"conformer": "5", "shape": "C1-C2-O3-C4 -80°; C2-O3-C4-C5 -77°; C5-C6-C7-N8 55°; C6-C7-N8-H30 45°; C6-C9-N10-N11 -69°", "energy_above_the_lowest_kcal_per_mol": 3.05}

CCO[C@@H]1C[C@H](CN)[C@@H](N(N)C(F)(F)F)OCN1

{"conformer": "1", "shape": "C1-C2-O3-C4 -179°; C2-O3-C4-C5 -165°; C5-C6-C7-N8 159°; C6-C7-N8-H30 -165°; C6-C9-N10-N11 64°", "energy_above_the_lowest_kcal_per_mol": 0.00}
{"conformer": "2", "shape": "C1-C2-O3-C4 -177°; C2-O3-C4-C5 -168°; C5-C6-C7-N8 -65°; C6-C7-N8-H30 162°; C6-C9-N10-N11 71°", "energy_above_the_lowest_kcal_per_mol": 0.54}
{"conformer": "3", "shape": "C1-C2-O3-C4 -111°; C2-O3-C4-C5 -175°; C5-C6-C7-N8 -61°; C6-C7-N8-H30 77°; C6-C9-N10-N11 62°", "energy_above_the_lowest_kcal_per_mol": 1.85}
{"conformer": "4", "shape": "C1-C2-O3-C4 82°; C2-O3-C4-C5 -168°; C5-C6-C7-N8 162°; C6-C7-N8-H30 -54°; C6-C9-N10-N11 68°", "energy_above_the_lowest_kcal_per_mol": 2.78}
{"conformer": "5", "shape": "C1-C2-O3-C4 178°; C2-O3-C4-C5 -87°; C5-C6-C7-N8 -67°; C6-C7-N8-H30 -160°; C6-C9-N10-N11 77°; hydrogen bond N8-H···O3 2.12 Å; hydrogen bond N18-H···N8 2.22 Å", "energy_above_the_lowest_kcal_per_mol": 3.11}